Bond dissociation enthalpy by substituent, computed (isolated molecules, 298.15 K, ±3 kJ/mol):

substituent,molecule,product,bond dissociation enthalpy (kJ/mol)
methoxycarbonyl,COC(=O)CCCCCCc1ccccc1,COC(=O)CCCC[CH]Cc1ccccc1 + [H],408.1
chloro,ClCCCCCCc1ccccc1,ClCCCC[CH]Cc1ccccc1 + [H],413.9
ethynyl,C#CCCCCCCc1ccccc1,C#CCCCC[CH]Cc1ccccc1 + [H],413.9
trifluoromethyl,FC(F)(F)CCCCCCc1ccccc1,FC(F)(F)CCCC[CH]Cc1ccccc1 + [H],406.4
methylthio,CSCCCCCCc1ccccc1,CSCCCC[CH]Cc1ccccc1 + [H],412.2
acetyl,CC(=O)CCCCCCc1ccccc1,CC(=O)CCCC[CH]Cc1ccccc1 + [H],410.9
ethyl,CCCCCCCCc1ccccc1,CCCCCC[CH]Cc1ccccc1 + [H],413.9
mercapto,SCCCCCCc1ccccc1,SCCCC[CH]Cc1ccccc1 + [H],413.6